**Computed enthalpies of homolysis of CS(=O)(=O)CCOC=O (isolated molecules, 298.15 K, machine-learned potential, ±0.02 eV)**

bond: radicals formed | enthalpy of homolysis (eV)
- C-H: [CH2]S(=O)(=O)CCOC=O + [H] (hydrogen atom) | 4.533
- C-H: CS(=O)(=O)[CH]COC=O + [H] (hydrogen atom) | 4.374
- C-H: CS(=O)(=O)CCO[C]=O + [H] (hydrogen atom) | 4.318
- C-O: CS(=O)(=O)CC[O] + [CH]=O (formyl radical) | 4.301
- C-H: CS(=O)(=O)C[CH]OC=O + [H] (hydrogen atom) | 4.225
- C-C: [CH2]S(C)(=O)=O + [CH2]OC=O | 3.978
- C-O: [CH2]CS(C)(=O)=O + [O]C=O | 3.900
- C-S: [CH3] (methyl radical) + O=COCC[S](=O)=O | 3.137
- C-S: C[S](=O)=O + [CH2]COC=O | 3.113